**Effects of one substituent (calculated, gas phase, 298.15 K, ±0.7 kcal/mol)**

Bond dissociation enthalpy

substituent,molecule,product,bond dissociation enthalpy (kcal/mol)
carboxymethyl,O=C(O)CCC(O)c1ccccc1,[O]C(CCC(=O)O)c1ccccc1 + [H],106.1
H,CC(O)c1ccccc1,CC([O])c1ccccc1 + [H],106.5
hydroxy,OCC(O)c1ccccc1,[O]C(CO)c1ccccc1 + [H],106.6
methoxymethyl,COCCC(O)c1ccccc1,COCCC([O])c1ccccc1 + [H],106.9
carbamoyl,NC(=O)CC(O)c1ccccc1,NC(=O)CC([O])c1ccccc1 + [H],108.7

substituent,molecule,product,bond dissociation enthalpy (kcal/mol)
carboxy,CN(C)CC(=O)c1cccc(C(=O)O)c1,CN(C)[CH]C(=O)c1cccc(C(=O)O)c1 + [H],76.7
carbamoyl,CN(C)CC(=O)c1cccc(C(N)=O)c1,CN(C)[CH]C(=O)c1cccc(C(N)=O)c1 + [H],76.8
hydroxymethyl,CN(C)CC(=O)c1cccc(CO)c1,CN(C)[CH]C(=O)c1cccc(CO)c1 + [H],76.9
amino,CN(C)CC(=O)c1cccc(N)c1,CN(C)[CH]C(=O)c1cccc(N)c1 + [H],77.1
phenyl,CN(C)CC(=O)c1cccc(-c2ccccc2)c1,CN(C)[CH]C(=O)c1cccc(-c2ccccc2)c1 + [H],77.5

Hydrolysis of the C(=O)-N bond with O

substituent,molecule,product,reaction enthalpy (kcal/mol)
ethynyl,C#CCNC(=O)c1cccc(C)c1,C#CCN + Cc1cccc(C(=O)O)c1,4.0
acetoxy,CC(=O)OCNC(=O)c1cccc(C)c1,CC(=O)OCN + Cc1cccc(C(=O)O)c1,4.2
vinyl,C=CCNC(=O)c1cccc(C)c1,C=CCN + Cc1cccc(C(=O)O)c1,5.1
isopropyl,Cc1cccc(C(=O)NCC(C)C)c1,CC(C)CN + Cc1cccc(C(=O)O)c1,6.3
benzyl,Cc1cccc(C(=O)NCCc2ccccc2)c1,Cc1cccc(C(=O)O)c1 + NCCc1ccccc1,6.6